Enthalpies of isomers of C5H5N3O3, computed (isolated molecules, 298.15 K, ±0.9 kJ/mol)

isomer	ΔH relative to the lowest isomer listed (kJ/mol)
O=C(O)c1ccnn1/C=N/O	6.2
O=C(O)c1ccnn1/C=N\O	0.0